# Proton affinities (computed, gas phase, 298.15 K, ±0.5 kcal/mol)

## CCC1CCC(N)CS1

| ion formed | atom | proton affinity (kcal/mol) |
| --- | --- | --- |
| CCC1CCC([NH3+])CS1 | N | 225.3 |
| CCC1CCC(N)C[SH+]1 | S | 208.4 |

## CCC1CCCCS1

| ion formed | atom | proton affinity (kcal/mol) |
| --- | --- | --- |
| CCC1CCCC[SH+]1 | S | 208.2 |

## CCC1CCCNC1

| ion formed | atom | proton affinity (kcal/mol) |
| --- | --- | --- |
| CCC1CCC[NH2+]C1 | N | 229.3 |

## CCC1CCCOC1

| ion formed | atom | proton affinity (kcal/mol) |
| --- | --- | --- |
| CCC1CCC[OH+]C1 | O | 199.3 |

## CCC1CCCS1

| ion formed | atom | proton affinity (kcal/mol) |
| --- | --- | --- |
| CCC1CCC[SH+]1 | S | 206.4 |

## CCC1CCCSC1

| ion formed | atom | proton affinity (kcal/mol) |
| --- | --- | --- |
| CCC1CCC[SH+]C1 | S | 206.6 |

## CCC1CCOCN1

| ion formed | atom | proton affinity (kcal/mol) |
| --- | --- | --- |
| CCC1CCOC[NH2+]1 | N | 223.7 |

## CCC1CNCN(C)C1

| ion formed | atom | proton affinity (kcal/mol) |
| --- | --- | --- |
| CCC1CNC[NH+](C)C1 | N | 232.5 |
| CCC1C[NH2+]CN(C)C1 | N | 228.0 |

## CCC1COC1C(C)=O

| ion formed | atom | proton affinity (kcal/mol) |
| --- | --- | --- |
| CCC1COC1C(C)=[OH+] | O | 205.8 |
| CCC1C[OH+]C1C(C)=O | O | 204.9 |

## CCC1COCS1

| ion formed | atom | proton affinity (kcal/mol) |
| --- | --- | --- |
| CCC1COC[SH+]1 | S | 200.3 |
| CCC1C[OH+]CS1 | O | 190.5 |